A distorted molecule, calculated positions (Å) and forces (eV/Å, ±0.009). Atoms in the order of the SMILES, hydrogens last

# CO[C@@](O)(CC(F)F)c1cccs1

Energy above the relaxed shape: 1.062 eV

C1: at (0.145, 2.451, -0.093); force (-2.478, 0.042, -1.937)
O2: at (-0.838, 1.405, -0.191); force (0.841, -1.685, 0.699)
C3: at (-0.356, 0.129, 0.356); force (-2.437, 1.276, 0.777)
O4: at (0.031, 0.306, 1.697); force (-0.534, -0.108, 0.305)
C5: at (-1.570, -0.865, 0.194); force (0.642, 0.987, 3.484)
C6: at (-2.877, -0.319, 0.848); force (1.806, -1.213, -1.423)
F7: at (-2.632, -0.104, 2.169); force (-0.554, 0.125, 0.082)
F8: at (-3.870, -1.262, 0.740); force (0.512, 0.887, 0.187)
C9: at (0.820, -0.383, -0.318); force (2.727, -1.042, -2.221)
C10: at (1.987, -0.931, 0.179); force (0.123, 0.422, -1.833)
C11: at (2.939, -1.307, -0.924); force (1.205, -1.164, 7.036)
C12: at (2.442, -1.111, -2.091); force (1.166, -0.640, -4.706)
S13: at (0.957, -0.403, -2.117); force (-2.606, 1.044, 0.995)
H14: at (-0.422, 3.230, -0.617); force (0.634, 0.326, 0.328)
H15: at (0.990, 2.199, -0.680); force (1.068, -0.170, -0.254)
H16: at (0.345, 2.720, 0.898); force (0.460, 0.250, 1.396)
H17: at (-0.762, 0.395, 2.262); force (0.541, -0.097, -0.650)
H18: at (-1.712, -1.051, -0.810); force (-0.416, -0.534, -2.060)
H19: at (-1.240, -1.752, 0.758); force (-0.366, 0.042, -0.475)
H20: at (-3.104, 0.602, 0.327); force (-0.812, 0.202, 0.436)
H21: at (2.193, -1.020, 1.231); force (0.043, -0.055, 0.062)
H22: at (3.887, -1.797, -0.577); force (-0.937, 0.590, -1.037)
H23: at (2.944, -1.412, -3.040); force (-0.628, 0.513, 0.808)